Tautomeric equilibria, computed (gas phase, 298.15 K, ±0.5 kcal/mol)

tautomer A: tautomer B, ΔH (A to B) (kcal/mol), ΔG (A to B) (kcal/mol)
CSc1cc(C(=N)O)n[nH]1: CSc1cc(C(N)=O)[nH]n1, -12.6, -13.6
CSC1=CC(C(N)=O)N=N1: CSc1cc(C(N)=O)[nH]n1, -27.6, -28.1
CSC1=CC(C(=N)O)N=N1: CSc1cc(C(N)=O)[nH]n1, -42.2, -42.6
CSC1=CC(=C(N)O)N=N1: CSc1cc(C(N)=O)[nH]n1, -24.9, -25.6
CC(C)(C)C1=CCC(=N)N1: CC(C)(C)c1ccc(N)[nH]1, -5.1, -5.4
CC(C)(C)C1=CCC(N)=N1: CC(C)(C)c1ccc(N)[nH]1, -2.3, -3.1
CN=c1cc([Si](C)(C)C)cn[nH]1: CNc1cc([Si](C)(C)C)cnn1, -6.7, -7.0
C=CC(OC(=C)O)C1CCC1: C=CC(OC(C)=O)C1CCC1, -26.4, -27.4